Computed conformers (isolated molecules, atoms numbered as in the SMILES, hydrogens last, ±0.1 kcal/mol)

CC(=O)[C@H](P(C)C)S(=O)(=O)[C@@H]1CC[C@H](C#N)C[C@]1(Cl)C(=O)O:

conformer: shape | relative energy (kcal/mol)
1: C1-C2-C4-P5 98°; C2-C4-P5-C6 67°; C2-C4-S8-O9 77°; C4-S8-C11-C12 -124°; C17-C18-C20-O21 -160°; S8 on C11 axial; C15 on C14 equatorial; Cl19 on C18 axial; C20 on C18 equatorial | 0.00
2: C1-C2-C4-P5 97°; C2-C4-P5-C6 65°; C2-C4-S8-O9 78°; C4-S8-C11-C12 -119°; C17-C18-C20-O21 20°; S8 on C11 axial; C15 on C14 equatorial; Cl19 on C18 axial; C20 on C18 equatorial | 1.47
3: C1-C2-C4-P5 -119°; C2-C4-P5-C6 60°; C2-C4-S8-O9 83°; C4-S8-C11-C12 -125°; C17-C18-C20-O21 -161°; S8 on C11 axial; C15 on C14 equatorial; Cl19 on C18 axial; C20 on C18 equatorial | 2.11
4: C1-C2-C4-P5 -127°; C2-C4-P5-C6 58°; C2-C4-S8-O9 -173°; C4-S8-C11-C12 -101°; C17-C18-C20-O21 -168°; S8 on C11 axial; C15 on C14 equatorial; Cl19 on C18 axial; C20 on C18 equatorial | 2.98
5: C1-C2-C4-P5 -123°; C2-C4-P5-C6 59°; C2-C4-S8-O9 80°; C4-S8-C11-C12 -119°; C17-C18-C20-O21 19°; S8 on C11 axial; C15 on C14 equatorial; Cl19 on C18 axial; C20 on C18 equatorial | 4.55

COc1c(SC)cc2sc(C(F)F)nc2c1C(F)F:

1: C1-O2-C3-C4 -87°; C3-C4-S5-C6 178°; S9-C10-C11-F12 -67°; C15-C16-C17-F18 -120° | 0.00
2: C1-O2-C3-C4 -82°; C3-C4-S5-C6 -62°; S9-C10-C11-F12 -57°; C15-C16-C17-F18 -119° | 0.45
3: C1-O2-C3-C4 82°; C3-C4-S5-C6 63°; S9-C10-C11-F12 -72°; C15-C16-C17-F18 -121° | 0.47

C=C[C@H](N)O/C=C/C(N)=O:

1: C1-C2-C3-N4 116°; C2-C3-N4-H15 180°; C2-C3-O5-C6 -82°; C3-O5-C6-C7 8°; C6-C7-C8-N9 -179° | 0.00
2: C1-C2-C3-N4 126°; C2-C3-N4-H15 -57°; C2-C3-O5-C6 -164°; C3-O5-C6-C7 2°; C6-C7-C8-N9 -179° | 0.18
3: C1-C2-C3-N4 -18°; C2-C3-N4-H15 176°; C2-C3-O5-C6 -164°; C3-O5-C6-C7 -169°; C6-C7-C8-N9 -180° | 0.24
4: C1-C2-C3-N4 118°; C2-C3-N4-H15 -180°; C2-C3-O5-C6 -78°; C3-O5-C6-C7 177°; C6-C7-C8-N9 -180° | 0.32
5: C1-C2-C3-N4 128°; C2-C3-N4-H15 177°; C2-C3-O5-C6 -163°; C3-O5-C6-C7 -171°; C6-C7-C8-N9 179° | 0.52

C=C[C@H](N)O/C=C\C(N)=O:

1: C1-C2-C3-N4 -17°; C2-C3-N4-H15 -61°; C2-C3-O5-C6 -164°; C3-O5-C6-C7 -159°; C6-C7-C8-N9 0° | 0.00
2: C1-C2-C3-N4 -14°; C2-C3-N4-H15 -58°; C2-C3-O5-C6 60°; C3-O5-C6-C7 166°; C6-C7-C8-N9 0° | 0.55
3: C1-C2-C3-N4 -123°; C2-C3-N4-H15 -177°; C2-C3-O5-C6 -70°; C3-O5-C6-C7 -179°; C6-C7-C8-N9 0° | 0.85
4: C1-C2-C3-N4 -117°; C2-C3-N4-H15 76°; C2-C3-O5-C6 -173°; C3-O5-C6-C7 168°; C6-C7-C8-N9 2° | 2.07
5: C1-C2-C3-N4 -137°; C2-C3-N4-H15 -55°; C2-C3-O5-C6 61°; C3-O5-C6-C7 172°; C6-C7-C8-N9 0° | 2.84

NCCNc1cccc(C(N)=O)c1:

1: H14-N1-C2-C3 72°; N1-C2-C3-N4 57°; C2-C3-N4-C5 -171°; C3-N4-C5-C6 162°; C8-C9-C10-N11 18° | 0.00
2: H14-N1-C2-C3 168°; N1-C2-C3-N4 -57°; C2-C3-N4-C5 172°; C3-N4-C5-C6 20°; C8-C9-C10-N11 -19° | 0.50
3: H14-N1-C2-C3 169°; N1-C2-C3-N4 -57°; C2-C3-N4-C5 171°; C3-N4-C5-C6 -162°; C8-C9-C10-N11 -157° | 0.78
4: H14-N1-C2-C3 73°; N1-C2-C3-N4 56°; C2-C3-N4-C5 -171°; C3-N4-C5-C6 -21°; C8-C9-C10-N11 -158° | 0.81
5: H14-N1-C2-C3 162°; N1-C2-C3-N4 -61°; C2-C3-N4-C5 -69°; C3-N4-C5-C6 156°; C8-C9-C10-N11 19° | 1.14

COc1ccc([C@H](O)[C@H](O)CP(C)C)cc1:

1: C1-O2-C3-C4 180°; C5-C6-C7-O8 -167°; C6-C7-O8-H23 -171°; C6-C7-C9-O10 -179°; C7-C9-O10-H25 -165°; hydrogen bond O8-H···O10 2.21 Å | 0.00
2: C1-O2-C3-C4 179°; C5-C6-C7-O8 -165°; C6-C7-O8-H23 -172°; C6-C7-C9-O10 -179°; C7-C9-O10-H25 -165°; hydrogen bond O8-H···O10 2.22 Å | 0.01
3: C1-O2-C3-C4 -2°; C5-C6-C7-O8 -143°; C6-C7-O8-H23 56°; C6-C7-C9-O10 -57°; C7-C9-O10-H25 55° | 1.83
4: C1-O2-C3-C4 0°; C5-C6-C7-O8 7°; C6-C7-O8-H23 177°; C6-C7-C9-O10 -177°; C7-C9-O10-H25 -100° | 2.11
5: C1-O2-C3-C4 -179°; C5-C6-C7-O8 51°; C6-C7-O8-H23 -86°; C6-C7-C9-O10 73°; C7-C9-O10-H25 -174°; hydrogen bond O8-H···O10 2.14 Å | 2.21